Isomers, calculated (isolated molecules, 298.15 K)

C9H9FN2O2S (±3 kJ/mol)

| isomer | relative enthalpy (kJ/mol) |
| --- | --- |
| CSc1ccnc(F)c1NC(=O)CC=O | 0 |
| CC(=O)ONC(=S)Nc1ccc(F)cc1 | 104 |
| C=CC(=C)CS(=O)(=O)c1cc(F)cnn1 | 274 |

C9H11NO2Si (±1 kJ/mol)

| isomer | relative enthalpy (kJ/mol) |
| --- | --- |
| O=C1N[C@@H]([SiH3])[C@H]1Oc1ccccc1 | 0 |
| O=C1N[C@@H]([SiH3])[C@@H]1Oc1ccccc1 | 4 |

C10H11FN2O (±1 kJ/mol)

| isomer | relative enthalpy (kJ/mol) |
| --- | --- |
| NC[C@@H]1NC(=O)[C@H]1c1ccc(F)cc1 | 0 |
| NC[C@@H]1NC(=O)[C@@H]1c1ccc(F)cc1 | 0 |

C8H7NS (±1.9 kJ/mol)

| isomer | relative enthalpy (kJ/mol) |
| --- | --- |
| Sc1cccc2cc[nH]c12 | 0 |
| Sc1ccc2cc[nH]c2c1 | 8 |
| N#CCc1cccc(S)c1 | 41 |
| CSc1ccc(C#N)cc1 | 42 |
| CSc1cccc(C#N)c1 | 43 |
| c1c[nH]c(-c2cccs2)c1 | 48 |
| CSc1ccccc1C#N | 48 |
| C=C(C)c1ccc(C#N)s1 | 99 |
| N#Cc1ccc(C2CC2)s1 | 143 |
| CC#Cc1ncccc1S | 179 |
| C#CCc1ncccc1S | 198 |
| C#Cc1ncccc1SC | 215 |